**Geometry and vibrations, calculated (gas phase, Å, at the energy minimum)**

COCc1ccnc(CN)n1, C7H11N3O:

Vibrational wavenumbers, cm⁻¹: 19, 58, 78, 124, 162, 201, 222, 231, 279, 315, 358, 428, 488, 551, 636, 646, 762, 789, 857, 903, 918, 950, 1010, 1012, 1027, 1042, 1110, 1140, 1170, 1186, 1189, 1213, 1242, 1259, 1293, 1316, 1352, 1388, 1401, 1446, 1478, 1485, 1493, 1502, 1503, 1520, 1613, 1630, 1678, 2990, 3003, 3025, 3042, 3061, 3117, 3147, 3174, 3240, 3501, 3579
Zero-point energy: 481.8 kJ/mol
Entropy at 298.15 K (vibrations below 60 cm^-1 counted as 60): 437.5 J/(mol K)
Rotational constants (GHz): 3.226, 0.523, 0.459

22
COCc1ccnc(CN)n1 C7H11N3O
C -1.703 -2.940 -2.330
O -0.957 -1.780 -2.039
C -0.854 -1.573 -0.655
C -0.080 -0.320 -0.378
C 0.430 0.487 -1.384
C 1.120 1.616 -0.974
N 1.292 1.932 0.310
C 0.758 1.090 1.199
C 0.967 1.406 2.663
N 1.052 2.815 3.004
N 0.081 -0.024 0.914
H -2.721 -2.859 -1.938
H -1.232 -3.829 -1.901
H -1.741 -3.038 -3.410
H -1.845 -1.480 -0.196
H -0.348 -2.414 -0.166
H 0.290 0.239 -2.423
H 1.555 2.295 -1.697
H 1.894 0.918 2.973
H 0.165 0.935 3.227
H 0.163 3.261 2.817
H 1.716 3.261 2.384

C=Cc1cncc2ccccc12, C11H9N:

Vibrational wavenumbers, cm⁻¹: 85, 120, 176, 198, 249, 335, 402, 438, 468, 492, 513, 560, 611, 644, 700, 716, 763, 802, 810, 874, 891, 918, 943, 964, 981, 1003, 1015, 1032, 1044, 1076, 1135, 1172, 1184, 1244, 1275, 1298, 1327, 1356, 1412, 1416, 1436, 1463, 1488, 1543, 1614, 1622, 1666, 1678, 3149, 3150, 3160, 3178, 3182, 3188, 3202, 3210, 3245
Zero-point energy: 441.5 kJ/mol
Entropy at 298.15 K (vibrations below 60 cm^-1 counted as 60): 392.3 J/(mol K)
Rotational constants (GHz): 1.642, 0.858, 0.570

21
C=Cc1cncc2ccccc12 C11H9N
C -2.778 -0.658 2.023
C -1.506 -0.820 1.647
C -0.721 0.202 0.939
C -0.843 1.533 1.274
N -0.171 2.550 0.677
C 0.674 2.231 -0.274
C 0.920 0.905 -0.707
C 1.848 0.620 -1.736
C 2.052 -0.673 -2.142
C 1.328 -1.724 -1.538
C 0.421 -1.472 -0.539
C 0.201 -0.146 -0.090
H -3.299 -1.430 2.569
H -3.326 0.243 1.782
H -1.006 -1.753 1.878
H -1.503 1.822 2.082
H 1.212 3.046 -0.747
H 2.387 1.438 -2.195
H 2.760 -0.893 -2.929
H 1.488 -2.739 -1.873
H -0.138 -2.286 -0.101

CNc1cnns1, C3H5N3S:

Vibrational wavenumbers, cm⁻¹: 110, 184, 224, 282, 369, 445, 524, 557, 645, 659, 781, 797, 878, 1068, 1134, 1149, 1166, 1253, 1337, 1350, 1463, 1496, 1509, 1530, 1561, 3018, 3098, 3151, 3254, 3636
Zero-point energy: 231.0 kJ/mol
Entropy at 298.15 K (vibrations below 60 cm^-1 counted as 60): 341.2 J/(mol K)
Rotational constants (GHz): 5.099, 1.777, 1.332

12
CNc1cnns1 C3H5N3S
C -1.342 -1.056 -0.459
N 0.104 -1.074 -0.357
C 0.731 0.058 0.090
C 0.203 1.324 0.228
N 1.100 2.260 0.642
N 2.284 1.827 0.849
S 2.381 0.148 0.514
H -1.826 -0.814 0.491
H -1.645 -0.319 -1.201
H -1.680 -2.032 -0.793
H 0.505 -1.940 -0.044
H -0.816 1.618 0.041

ClC=C=COc1ccccc1, C9H7ClO:

Vibrational wavenumbers, cm⁻¹: 24, 47, 78, 125, 196, 272, 345, 403, 418, 475, 499, 525, 621, 695, 713, 755, 781, 782, 814, 843, 889, 926, 983, 1003, 1019, 1040, 1047, 1095, 1171, 1172, 1192, 1241, 1313, 1320, 1348, 1425, 1491, 1529, 1642, 1647, 2014, 3187, 3195, 3205, 3211, 3211, 3212, 3215
Zero-point energy: 349.0 kJ/mol
Entropy at 298.15 K (vibrations below 60 cm^-1 counted as 60): 418.1 J/(mol K)
Rotational constants (GHz): 1.578, 0.621, 0.491

18
ClC=C=COc1ccccc1 C9H7ClO
Cl 1.278 -3.062 -1.855
C 0.047 -1.912 -2.300
C -0.943 -1.618 -1.509
C -1.914 -1.405 -0.654
O -1.934 -0.460 0.330
C -0.757 0.235 0.567
C -0.817 1.618 0.535
C 0.326 2.354 0.829
C 1.514 1.704 1.146
C 1.556 0.314 1.174
C 0.418 -0.432 0.889
H 0.211 -1.475 -3.273
H -2.837 -1.964 -0.677
H -1.751 2.100 0.284
H 0.286 3.433 0.808
H 2.402 2.277 1.370
H 2.475 -0.196 1.424
H 0.442 -1.512 0.912

Cc1nnc([Si](C)(C)C)nc1S(C)(=O)=O, C8H15N3O2SSi:

Vibrational wavenumbers, cm⁻¹: 10, 32, 61, 73, 94, 119, 142, 152, 156, 158, 166, 182, 192, 204, 210, 239, 267, 268, 321, 331, 367, 370, 413, 428, 513, 545, 621, 625, 667, 683, 700, 710, 713, 768, 776, 778, 814, 866, 870, 873, 898, 975, 979, 1007, 1043, 1066, 1149, 1186, 1220, 1288, 1291, 1300, 1308, 1353, 1373, 1373, 1424, 1450, 1454, 1456, 1456, 1460, 1466, 1468, 1472, 1477, 1487, 1533, 1570, 3030, 3030, 3035, 3055, 3069, 3113, 3114, 3118, 3118, 3119, 3128, 3128, 3163, 3174, 3196
Zero-point energy: 604.4 kJ/mol
Entropy at 298.15 K (vibrations below 60 cm^-1 counted as 60): 580.0 J/(mol K)
Rotational constants (GHz): 0.852, 0.305, 0.254

30
Cc1nnc([Si](C)(C)C)nc1S(C)(=O)=O C8H15N3O2SSi
C 1.486 3.643 -0.611
C 0.891 2.276 -0.659
N 0.526 1.802 -1.845
N -0.011 0.580 -1.936
C -0.177 -0.154 -0.837
Si -0.943 -1.884 -0.991
C 0.319 -3.091 -0.338
C -2.467 -1.890 0.082
C -1.342 -2.191 -2.777
N 0.173 0.266 0.408
C 0.697 1.464 0.477
S 1.170 2.061 2.099
C 0.739 0.737 3.174
O 2.595 2.210 2.094
O 0.335 3.188 2.391
H 0.884 4.298 0.018
H 1.530 4.039 -1.621
H 2.486 3.608 -0.181
H 0.596 -2.844 0.687
H 1.224 -3.084 -0.946
H -0.082 -4.105 -0.344
H -3.206 -1.175 -0.279
H -2.215 -1.628 1.110
H -2.930 -2.877 0.090
H -0.450 -2.098 -3.395
H -1.754 -3.192 -2.913
H -2.072 -1.468 -3.142
H -0.330 0.561 3.121
H 1.027 1.096 4.161
H 1.302 -0.149 2.903